Computed vibrations (gas phase, harmonic)

**CCO[C@@]1(NO)[C@@H](S(C)(=O)=O)[C@@](C)([Si](C)(C)C)[C@H](CO)[C@@H]1C, C14H31NO5SSi**

Frequencies (harmonic, cm-1): 49, 60, 68, 94, 106, 114, 132, 135, 141, 151, 160, 167, 179, 186, 193, 193, 202, 217, 222, 227, 233, 240, 246, 249, 257, 265, 271, 281, 294, 303, 316, 325, 336, 347, 364, 379, 387, 473, 492, 515, 526, 551, 558, 582, 604, 644, 671, 689, 693, 700, 707, 735, 758, 769, 778, 791, 822, 834, 854, 863, 865, 873, 891, 922, 937, 956, 978, 988, 992, 1012, 1036, 1051, 1067, 1085, 1094, 1118, 1120, 1139, 1143, 1162, 1172, 1183, 1203, 1219, 1237, 1254, 1272, 1277, 1292, 1297, 1307, 1317, 1319, 1341, 1344, 1357, 1372, 1393, 1400, 1404, 1407, 1414, 1422, 1436, 1452, 1455, 1461, 1466, 1472, 1475, 1479, 1483, 1491, 1493, 1495, 1507, 1508, 1510, 1517, 1522, 1526, 1536, 2987, 3015, 3025, 3027, 3029, 3031, 3036, 3045, 3046, 3058, 3066, 3077, 3093, 3097, 3102, 3107, 3112, 3116, 3120, 3121, 3124, 3131, 3132, 3135, 3145, 3153, 3167, 3196, 3467, 3581, 3709
Zero-point energy: 285.7 kcal/mol
Entropy at 298.15 K (vibrations below 60 cm^-1 counted as 60): 711.2 J/(mol K)
Rotational constants (GHz): 0.298, 0.259, 0.213

**CC[C@@H]1C[C@@H]1/C=C\Oc1ccccc1, C13H16O**

Frequencies (harmonic, cm-1): 14, 31, 44, 79, 129, 156, 177, 222, 250, 273, 306, 389, 420, 433, 464, 510, 539, 602, 623, 680, 704, 749, 767, 775, 804, 827, 840, 860, 887, 910, 936, 940, 981, 990, 999, 1010, 1018, 1043, 1057, 1060, 1073, 1098, 1117, 1144, 1170, 1186, 1196, 1206, 1238, 1261, 1286, 1298, 1324, 1338, 1353, 1358, 1414, 1431, 1454, 1491, 1497, 1501, 1505, 1515, 1531, 1639, 1649, 1721, 3034, 3036, 3072, 3110, 3115, 3135, 3145, 3171, 3184, 3188, 3191, 3196, 3203, 3208, 3213, 3229
Zero-point energy: 161.4 kcal/mol
Entropy at 298.15 K (vibrations below 60 cm^-1 counted as 60): 482.5 J/(mol K)
Rotational constants (GHz): 1.568, 0.294, 0.265

**CC[C@@H]1C[C@H]1/C=C\Oc1ccccc1, C13H16O**

Frequencies (harmonic, cm-1): 19, 27, 42, 85, 114, 125, 184, 214, 260, 275, 314, 378, 420, 432, 455, 500, 522, 566, 622, 684, 704, 758, 767, 777, 816, 834, 839, 879, 905, 908, 934, 937, 980, 985, 998, 1016, 1026, 1044, 1056, 1070, 1082, 1099, 1113, 1131, 1170, 1187, 1199, 1212, 1227, 1259, 1283, 1298, 1324, 1329, 1350, 1355, 1416, 1418, 1459, 1492, 1493, 1504, 1506, 1514, 1531, 1639, 1650, 1723, 3026, 3035, 3063, 3110, 3115, 3137, 3143, 3167, 3178, 3185, 3190, 3193, 3205, 3210, 3215, 3229
Zero-point energy: 161.3 kcal/mol
Entropy at 298.15 K (vibrations below 60 cm^-1 counted as 60): 485.2 J/(mol K)
Rotational constants (GHz): 1.670, 0.271, 0.246

**Nc1ccc2nnccc2c1C(F)(F)F, C9H6F3N3**

Frequencies (harmonic, cm-1): 49, 85, 112, 182, 183, 265, 314, 320, 342, 371, 373, 417, 439, 451, 516, 518, 567, 570, 591, 618, 667, 712, 743, 765, 807, 847, 857, 864, 977, 991, 994, 1012, 1076, 1115, 1143, 1164, 1174, 1185, 1200, 1274, 1302, 1321, 1369, 1434, 1451, 1512, 1526, 1595, 1632, 1661, 1682, 3178, 3203, 3215, 3234, 3631, 3757
Zero-point energy: 90.9 kcal/mol
Entropy at 298.15 K (vibrations below 60 cm^-1 counted as 60): 442.8 J/(mol K)
Rotational constants (GHz): 0.979, 0.556, 0.378

**CC/C=C/[C@@H]1C[C@@H]1C(=O)OC, C9H14O2**

Frequencies (harmonic, cm-1): 28, 53, 98, 102, 136, 151, 170, 201, 223, 272, 310, 348, 393, 437, 468, 497, 676, 769, 793, 831, 835, 856, 887, 916, 939, 992, 1003, 1044, 1052, 1081, 1096, 1110, 1132, 1142, 1186, 1199, 1215, 1234, 1239, 1275, 1308, 1330, 1354, 1412, 1422, 1432, 1480, 1490, 1495, 1496, 1506, 1509, 1513, 1722, 1782, 3028, 3037, 3065, 3075, 3112, 3119, 3122, 3146, 3148, 3163, 3173, 3178, 3209, 3248
Zero-point energy: 135.0 kcal/mol
Entropy at 298.15 K (vibrations below 60 cm^-1 counted as 60): 460.4 J/(mol K)
Rotational constants (GHz): 1.550, 0.568, 0.463

**CC/C=C\[C@@H]1C[C@@H]1C(=O)OC, C9H14O2**

Frequencies (harmonic, cm-1): 20, 35, 53, 116, 154, 160, 184, 217, 226, 260, 322, 361, 385, 425, 545, 578, 673, 754, 795, 808, 830, 834, 869, 903, 934, 990, 1010, 1039, 1052, 1077, 1086, 1098, 1129, 1133, 1186, 1196, 1215, 1223, 1239, 1286, 1305, 1335, 1365, 1412, 1429, 1465, 1481, 1495, 1496, 1496, 1506, 1509, 1515, 1712, 1783, 3037, 3037, 3065, 3088, 3115, 3119, 3141, 3147, 3149, 3178, 3181, 3192, 3208, 3248
Zero-point energy: 135.2 kcal/mol
Entropy at 298.15 K (vibrations below 60 cm^-1 counted as 60): 459.0 J/(mol K)
Rotational constants (GHz): 1.718, 0.558, 0.488